Heats of reaction (computed, isolated molecules, 298.15 K, ±0.03 eV):

| reaction | type | reaction enthalpy (eV) | ΔG (eV) |
| --- | --- | --- | --- |
| O=CCCCCON=O + hydrogen peroxide, OO = O=NOCCCCC(=O)O + water, O | oxidation of the C(=O)-H group with hydrogen peroxide | -3.851 | -3.790 |
| O=CCCCCON=O + hydrogen, [H][H] = O=NOCCCCCO | hydrogenation of the C=O bond | -0.689 | -0.334 |
| O=CCCCCON=O + methane, C = acetaldehyde, CC=O + CCCCON=O | exchange of groups with methane | 0.123 | 0.011 |
| O=CCCCCON=O + hydroxylamine, NO = O=NOCCCCC=NO + water, O | oxime formation | -0.487 | -0.429 |
| O=CCCCCON=O + water, O = O=CCCCCO + O=NO | hydrolysis of the nitrite | 0.269 | 0.218 |
| O=CCCCCON=O + methane, C = propanal, CCC=O + CCCON=O | exchange of groups with methane | 0.112 | 0.003 |
| O=CCCCCON=O + chlorine, ClCl = O=CCCC(Cl)CON=O + hydrogen chloride, Cl | chlorination of a saturated carbon | -1.289 | -1.259 |
| O=CCCCCON=O + hydrogen cyanide, C#N = N#CC(O)CCCCON=O | addition of hydrogen cyanide to the carbonyl group | -0.519 | -0.060 |
| C=CCNC=CCCl + water, O = C=CCNC(O)CCCl | addition of water to the C=C bond | -0.456 | 0.049 |
| C=CCNC=CCCl + 1,3-butadiene, C=CC=C = ClCC=CNCC1CC=CCC1 | Diels-Alder reaction with 1,3-butadiene | -1.721 | -1.081 |
| C=CCNC=CCCl + bromine, BrBr = C=CCNC(Br)C(Br)CCl | addition of bromine to the C=C bond | -1.197 | -0.706 |
| C=CCNC=CCCl + bromine, BrBr = ClCC=CNCC(Br)CBr | addition of bromine to the C=C bond | -1.278 | -0.780 |
| C=CCNC=CCCl + methane, C = propene, C=CC + CNC=CCCl | exchange of groups with methane | 0.168 | 0.061 |
| C=CCNC=CCCl + hydrogen, [H][H] = CCCNC=CCCl | hydrogenation of the C=C bond | -1.302 | -0.947 |
| C=CCNC=CCCl + hydrogen chloride, Cl = CC(Cl)CNC=CCCl | addition of hydrogen chloride to the C=C bond | -0.796 | -0.332 |
| C=CCNC=CCCl + hydrogen bromide, Br = CC(Br)CNC=CCCl | addition of hydrogen bromide to the C=C bond | -0.876 | -0.407 |
| COc1ccc(C(C)=CCC(=O)O)cc1 + methanol, CO = COC(=O)CC=C(C)c1ccc(OC)cc1 + water, O | esterification with methanol | -0.218 | -0.159 |
| COc1ccc(C(C)=CCC(=O)O)cc1 + water, O = COc1ccc(C(C)(O)CCC(=O)O)cc1 | addition of water to the C=C bond | -0.516 | 0.032 |
| COc1ccc(C(C)=CCC(=O)O)cc1 + hydrogen bromide, Br = COc1ccc(C(C)C(Br)CC(=O)O)cc1 | addition of hydrogen bromide to the C=C bond | -0.646 | -0.142 |
| COc1ccc(C(C)=CCC(=O)O)cc1 + chlorine, ClCl = COc1ccc(C(C)=CC(Cl)C(=O)O)cc1 + hydrogen chloride, Cl | chlorination of a saturated carbon | -1.137 | -1.111 |
| COc1ccc(C(C)=CCC(=O)O)cc1 + hydrogen chloride, Cl = COc1ccc(C(C)C(Cl)CC(=O)O)cc1 | addition of hydrogen chloride to the C=C bond | -0.567 | -0.086 |
| COc1ccc(C(C)=CCC(=O)O)cc1 + 1,3-butadiene, C=CC=C = COc1ccc(C2(C)CC=CCC2CC(=O)O)cc1 | Diels-Alder reaction with 1,3-butadiene | -1.541 | -0.848 |
| COc1ccc(C(C)=CCC(=O)O)cc1 + methane, C = CCC=C(C)c1ccc(OC)cc1 + formic acid, O=CO | exchange of groups with methane | 0.431 | 0.331 |
| COc1ccc(C(C)=CCC(=O)O)cc1 + bromine, BrBr = COc1ccc(C(C)(Br)C(Br)CC(=O)O)cc1 | addition of bromine to the C=C bond | -1.097 | -0.547 |
| CC(N=O)N(C)C + chlorine, ClCl = CN(C)C(C)(Cl)N=O + hydrogen chloride, Cl | chlorination of a saturated carbon | -1.448 | -1.402 |
| CC(N=O)N(C)C + chlorine, ClCl = CN(C)C(CCl)N=O + hydrogen chloride, Cl | chlorination of a saturated carbon | -1.116 | -1.101 |
| CC(N=O)N(C)C + methane, C = ethane, CC + CN(C)CN=O | exchange of groups with methane | 0.247 | 0.223 |
| COC(COc1ccncn1)P(C)C + chlorine, ClCl = COC(COc1ccncn1)P(C)CCl + hydrogen chloride, Cl | chlorination of a saturated carbon | -1.170 | -1.112 |
| COC(COc1ccncn1)P(C)C + methane, C = CCOc1ccncn1 + COCP(C)C | exchange of groups with methane | 0.145 | 0.023 |
| COC(COc1ccncn1)P(C)C + methane, C = COC(C)P(C)C + COc1ccncn1 | exchange of groups with methane | 0.200 | 0.086 |
| COC(COc1ccncn1)P(C)C + chlorine, ClCl = COC(C(Cl)Oc1ccncn1)P(C)C + hydrogen chloride, Cl | chlorination of a saturated carbon | -1.253 | -1.209 |
| COC(COc1ccncn1)P(C)C + chlorine, ClCl = COC(COc1ncncc1Cl)P(C)C + hydrogen chloride, Cl | chlorination of the aromatic ring | -1.170 | -1.134 |
| COC(COc1ccncn1)P(C)C + nitric acid, O[N+](=O)[O-] = COC(COc1ncncc1[N+](=O)[O-])P(C)C + water, O | nitration of the aromatic ring with nitric acid | -0.951 | -0.864 |
| COC(COc1ccncn1)P(C)C + chlorine, ClCl = COC(COc1cc(Cl)ncn1)P(C)C + hydrogen chloride, Cl | chlorination of the aromatic ring | -1.329 | -1.258 |
| COC(COc1ccncn1)P(C)C + nitric acid, O[N+](=O)[O-] = COC(COc1ccnc([N+](=O)[O-])n1)P(C)C + water, O | nitration of the aromatic ring with nitric acid | -1.127 | -1.039 |
| O=C(CS)Nc1cccc(Br)c1 + chlorine, ClCl = O=C(CS)Nc1cccc(Br)c1Cl + hydrogen chloride, Cl | chlorination of the aromatic ring | -1.200 | -1.159 |
| O=C(CS)Nc1cccc(Br)c1 + nitric acid, O[N+](=O)[O-] = O=C(CS)Nc1ccc([N+](=O)[O-])c(Br)c1 + water, O | nitration of the aromatic ring with nitric acid | -1.023 | -0.952 |
| O=C(CS)Nc1cccc(Br)c1 + nitric acid, O[N+](=O)[O-] = O=C(CS)Nc1cc(Br)ccc1[N+](=O)[O-] + water, O | nitration of the aromatic ring with nitric acid | -1.195 | -1.112 |
| O=C(CS)Nc1cccc(Br)c1 + methane, C = CC(=O)Nc1cccc(Br)c1 + methanethiol, CS | exchange of groups with methane | 0.162 | 0.035 |
| O=C(CS)Nc1cccc(Br)c1 + hydrogen chloride, Cl = O=C(CS)Nc1cccc(Cl)c1 + hydrogen bromide, Br | exchange of bromine for chlorine | 0.047 | 0.045 |
| O=C(CS)Nc1cccc(Br)c1 + chlorine, ClCl = O=C(Nc1cccc(Br)c1)C(S)Cl + hydrogen chloride, Cl | chlorination of a saturated carbon | -1.059 | -1.022 |
| O=C(CS)Nc1cccc(Br)c1 + chlorine, ClCl = O=C(CS)Nc1cc(Br)ccc1Cl + hydrogen chloride, Cl | chlorination of the aromatic ring | -1.270 | -1.241 |
| O=C(CS)Nc1cccc(Br)c1 + water, O = Nc1cccc(Br)c1 + O=C(O)CS | hydrolysis of the C(=O)-N bond | 0.183 | 0.091 |